## Computed bond dissociation enthalpy by substituent (isolated molecules, 298.15 K, ±2 kJ/mol)

| substituent | molecule | product | bond dissociation enthalpy (kJ/mol) |
| --- | --- | --- | --- |
| hydroxymethyl | CC(C)C(=O)CC(=O)CO | CC(C)[C]=O + [CH2]C(=O)CO | 322.3 |
| 4-chlorophenyl | CC(C)C(=O)CC(=O)c1ccc(Cl)cc1 | CC(C)[C]=O + [CH2]C(=O)c1ccc(Cl)cc1 | 324.4 |
| ethynyl | C#CC(=O)CC(=O)C(C)C | C#CC([CH2])=O + CC(C)[C]=O | 314.8 |
| hydroxy | CC(C)C(=O)CC(=O)O | CC(C)[C]=O + [CH2]C(=O)O | 327.4 |
| H | CC(C)C(=O)CC=O | CC(C)[C]=O + [CH2]C=O | 314.9 |
| isopropyl | CC(C)C(=O)CC(=O)C(C)C | CC(C)[C]=O + [CH2]C(=O)C(C)C | 322.5 |
| chloromethyl | CC(C)C(=O)CC(=O)CCl | CC(C)[C]=O + [CH2]C(=O)CCl | 323.1 |

| substituent | molecule | product | bond dissociation enthalpy (kJ/mol) |
| --- | --- | --- | --- |
| acetoxy | CC(=O)Oc1ccc2nc(Cl)[nH]c2c1 | CC(=O)Oc1[c]cc2nc(Cl)[nH]c2c1 + [H] | 479.9 |
| tert-butyl | CC(C)(C)c1ccc2nc(Cl)[nH]c2c1 | CC(C)(C)c1[c]cc2nc(Cl)[nH]c2c1 + [H] | 467.6 |
| methylthio | CSc1ccc2nc(Cl)[nH]c2c1 | CSc1[c]cc2nc(Cl)[nH]c2c1 + [H] | 470.0 |
| ethyl | CCc1ccc2nc(Cl)[nH]c2c1 | CCc1[c]cc2nc(Cl)[nH]c2c1 + [H] | 472.9 |
| fluoro | Fc1ccc2nc(Cl)[nH]c2c1 | Fc1[c]cc2nc(Cl)[nH]c2c1 + [H] | 483.8 |
| benzyl | Clc1nc2ccc(Cc3ccccc3)cc2[nH]1 | Clc1nc2c[c]c(Cc3ccccc3)cc2[nH]1 + [H] | 472.8 |
| carbamoyl | NC(=O)c1ccc2nc(Cl)[nH]c2c1 | NC(=O)c1[c]cc2nc(Cl)[nH]c2c1 + [H] | 465.2 |
| isopropyl | CC(C)c1ccc2nc(Cl)[nH]c2c1 | CC(C)c1[c]cc2nc(Cl)[nH]c2c1 + [H] | 470.5 |

| substituent | molecule | product | bond dissociation enthalpy (kJ/mol) |
| --- | --- | --- | --- |
| cyclopropyl | OCCCCCC1CC1 | [CH2]CO + [CH2]CCC1CC1 | 372.0 |
| tert-butyl | CC(C)(C)CCCCCO | [CH2]CCC(C)(C)C + [CH2]CO | 373.1 |
| ethyl | CCCCCCCO | [CH2]CCCC + [CH2]CO | 372.0 |
| fluoro | OCCCCCF | [CH2]CO + [CH2]CCF | 372.9 |
| bromo | OCCCCCBr | [CH2]CO + [CH2]CCBr | 374.9 |
| benzyl | OCCCCCCc1ccccc1 | [CH2]CO + [CH2]CCCc1ccccc1 | 372.6 |
| isopropyl | CC(C)CCCCCO | [CH2]CCC(C)C + [CH2]CO | 372.1 |
| nitro | O=[N+]([O-])CCCCCO | [CH2]CC[N+](=O)[O-] + [CH2]CO | 376.7 |